**Calculated enthalpies of isomers (isolated molecules, 298.15 K, machine-learned potential, ±1 kJ/mol)**

**C18H29N3O2S**

isomer	relative enthalpy (kJ/mol)
CS(=O)(=O)[C@@H]1CCCNC[C@@H]1CCc1nncc2c1CCCCC2	0.0
CS(=O)(=O)[C@@H]1CCCNC[C@H]1CCc1nncc2c1CCCCC2	2.7

**C7H10N2O2**

isomer	relative enthalpy (kJ/mol)
CC#C/C(CNC(C)=O)=N\O	0.0
CC#C/C(CNC(C)=O)=N/O	6.9

**C5H9NSi**

isomer	relative enthalpy (kJ/mol)
CC#C/C=N\C[SiH3]	0.0
CC#C/C=N/C[SiH3]	4.4

**C9H16F2O**

isomer	relative enthalpy (kJ/mol)
OCC[C@H]1CC[C@H](C(F)F)CC1	0.0
OCC[C@H]1CC[C@@H](C(F)F)CC1	5.5

**C13H13NO**

isomer	relative enthalpy (kJ/mol)
C=C(C)/C=C(\O)Cc1ccc(C#N)cc1	0.0
C=C(C)/C=C(/O)Cc1ccc(C#N)cc1	12.1

**C8H10F6O**

isomer	relative enthalpy (kJ/mol)
FC(F)(F)O[C@H]1CC[C@H](C(F)(F)F)CC1	0.0
FC(F)(F)O[C@H]1CC[C@@H](C(F)(F)F)CC1	0.5

**C8H15NOS**

isomer	relative enthalpy (kJ/mol)
CS[C@@]12CCOC[C@]1(N)CC2	0.0
CS[C@@]12CCOC[C@@]1(N)CC2	61.3

**C18H20N5P**

isomer	relative enthalpy (kJ/mol)
CP(C)c1cnc(NCc2ccccc2/N=C/c2ccccn2)[nH]1	0.0
CP(C)c1cnc(NCc2ccccc2/N=C\c2ccccn2)[nH]1	27.4